Enthalpies of isomers, computed (isolated molecules, 298.15 K)

C15H20O2 (±3 kJ/mol)

isomer: enthalpy above the lowest of these (kJ/mol)
COC(=O)c1cccc(/C=C/CC(C)(C)C)c1: 0
C=C[C@H](OC/C=C/CC)c1ccc(OC)cc1: 210

C3H6O2S (±0.7 kJ/mol)

C[S@](=O)/C=C\O: 0
C[S@](=O)/C=C/O: 27